Computed torsional profiles (gas phase, the rest relaxed at each angle, atoms numbered as in the SMILES, hydrogens last, ±0.1 kcal/mol)

CC1(C2CCC2)OCCO1:

C1-C2-C3-C4 angle (degrees): torsional energy (kcal/mol)
0: 6.1
30: 2.7
60: 0.4
90: 1.2
120: 5.4
150: 2.4
180: 0.2
210: 2.4
240: 5.4
270: 1.2
300: 0.4
330: 2.7

CC(=O)/C=C(/O)Cl:

C1-C2-C4-C5 angle (degrees): torsional energy (kcal/mol)
0: 0.7
30: 1.5
60: 3.6
90: 5.1
120: 3.3
150: 0.8
180: 0.0
210: 0.8
240: 3.3
270: 5.1
300: 3.6
330: 1.5

C=C(C)/C(C)=C/Cl:

0: 0.0
30: 1.6
60: 4.1
90: 4.0
120: 2.5
150: 2.6
180: 4.9
210: 2.6
240: 2.5
270: 4.0
300: 4.1
330: 1.6